**Reaction energies (computed, isolated molecules, 298.15 K, machine-learned potential, ±0.7 kcal/mol)**

| reaction | type | reaction enthalpy (kcal/mol) | ΔG (kcal/mol) |
| --- | --- | --- | --- |
| C#CCC(O)C=CN + methane, C -> C#CCC(C)O + C=CN | exchange of groups with methane | 4.3 | 2.2 |
| C#CCC(O)C=COc1ccccc1 + chlorine, ClCl -> C#CCC(O)C=COc1ccc(Cl)cc1 + hydrogen chloride, Cl | chlorination of the aromatic ring | -28.8 | -28.1 |
| C#CCC(O)C=Cc1ccc(C)cc1 + chlorine, ClCl -> C#CC(Cl)C(O)C=Cc1ccc(C)cc1 + hydrogen chloride, Cl | chlorination of a saturated carbon | -26.5 | -25.7 |
| C#CCC(O)C=Cc1cccs1 + hydrogen chloride, Cl -> C#CCC(O)CC(Cl)c1cccs1 | addition of hydrogen chloride to the C=C bond | -12.5 | -1.5 |
| C#CCC=CC(O)C=C + bromine, BrBr -> C#CCC(Br)C(Br)C(O)C=C | addition of bromine to the C=C bond | -27.3 | -14.8 |
| C=C(C)C(O)C=CC(C)C -> C=C(C)C(=O)C=CC(C)C + hydrogen, [H][H] | loss of hydrogen from the alcohol | 11.2 | 2.6 |